Deprotonation enthalpies, calculated (gas phase, 298.15 K, ±2 kJ/mol)

C#CC(O)(C[N+](=O)[O-])OC:

ion formed	atom	deprotonation enthalpy (kJ/mol)
C#CC(O)([CH-][N+](=O)[O-])OC	C	1429
C#CC([O-])(C[N+](=O)[O-])OC	O	1444
[C-]#CC(O)(C[N+](=O)[O-])OC	C	1510

C#CCC(O)(CN)OC:

ion formed	atom	deprotonation enthalpy (kJ/mol)
C#CCC([O-])(CN)OC	O	1491
[C-]#CCC(O)(CN)OC	C	1531

C#CCC(O)(Cc1ccc(N)cc1)OC:

ion formed	atom	deprotonation enthalpy (kJ/mol)
C#CCC([O-])(Cc1ccc(N)cc1)OC	O	1495
C#CCC(O)(Cc1ccc([NH-])cc1)OC	N	1516
[C-]#CCC(O)(Cc1ccc(N)cc1)OC	C	1548

C#CCC(O)(Cl)OC:

ion formed	atom	deprotonation enthalpy (kJ/mol)
[C-]#CCC(O)(Cl)OC	C	1525

C#CCCC(O)(S)OC:

ion formed	atom	deprotonation enthalpy (kJ/mol)
C#CCCC(O)([S-])OC	S	1402
[C-]#CCCC(O)(S)OC	C	1525

C=C(C)C(C)(O)OC:

ion formed	atom	deprotonation enthalpy (kJ/mol)
C=C(C)C(C)([O-])OC	O	1514

C=C(C)C(O)(Cc1ccc(F)cc1)OC:

ion formed	atom	deprotonation enthalpy (kJ/mol)
C=C(C)C([O-])(Cc1ccc(F)cc1)OC	O	1480

C=C(C)CC(O)(OC)C(N)=O:

ion formed	atom	deprotonation enthalpy (kJ/mol)
C=C(C)CC(O)(OC)C([NH-])=O	N	1453
C=C(C)CC([O-])(OC)C(N)=O	O	1461

C=C(C)CC(O)OC:

ion formed	atom	deprotonation enthalpy (kJ/mol)
C=C(C)CC([O-])OC	O	1514

C=CC(O)(CN)OC:

ion formed	atom	deprotonation enthalpy (kJ/mol)
C=CC([O-])(CN)OC	O	1502

C=CCC(O)(CC#CC)OC:

ion formed	atom	deprotonation enthalpy (kJ/mol)
C=CCC([O-])(CC#CC)OC	O	1500